## Geometry (calculated, isolated molecules, Å, at the energy minimum)

31
C10H13N5O3
H -1.919 -1.204 1.568
O 2.538 -0.334 -1.107
C -0.875 -1.510 1.622
H 1.467 3.778 0.234
H 1.541 -2.163 0.324
C -0.036 0.792 1.168
C 1.198 3.020 0.963
N -3.654 0.925 -1.187
O -3.507 0.226 -2.431
N -2.696 0.666 -0.425
H -1.070 1.123 1.297
H 0.481 3.421 1.680
C -1.826 -0.212 -1.061
C 0.630 1.814 0.272
N -1.877 -1.258 -3.246
N 2.425 -0.229 0.312
C -0.008 -0.661 0.675
H 2.056 0.446 -1.416
O 0.647 1.703 -0.940
H 0.431 0.832 2.154
C -0.625 -0.808 -0.704
H 0.783 -2.166 -1.616
C -2.366 -0.467 -2.309
H -0.533 -1.389 2.650
C -0.150 -1.639 -1.724
N -0.736 -1.852 -2.916
H -0.812 -2.565 1.358
C 1.435 -1.180 0.791
H 1.637 -1.301 1.859
H 3.340 -0.518 0.636
H 2.083 2.712 1.519
SMILES: CC(=O)C[C@](C)(CNO)c1cnnc2onnc12

22
C10H9NOS
C -1.012 -0.962 -2.249
H -3.215 -1.170 -2.688
O -1.352 -0.327 -0.138
H 2.584 -1.218 0.572
C -2.567 -0.542 -0.714
C -0.413 -0.586 -1.091
N 1.732 4.803 1.087
H -3.420 -0.372 -0.084
C 1.534 -1.344 0.336
C 0.696 2.609 1.978
C 1.265 3.821 1.489
C 0.710 1.470 1.265
C -2.422 -0.935 -2.001
H -0.511 -1.222 -3.165
H 0.248 2.630 2.960
C 1.013 -0.412 -0.721
H -0.239 -2.413 0.759
H 1.595 -0.559 -1.633
H 0.268 0.573 1.675
S 1.423 1.331 -0.309
C 0.812 -2.268 0.967
H 1.270 -2.909 1.706
SMILES: C=C[C@H](S/C=C\C#N)c1ccco1

45
C18H24O3
H -0.717 6.122 0.106
C -0.679 -2.917 0.355
C 0.456 4.516 -0.757
H -0.179 3.676 -2.643
O -1.872 -1.450 1.800
C -0.854 5.277 -0.569
H -0.783 3.264 1.380
O -0.272 -0.604 0.468
H -2.163 -3.920 1.523
H -1.214 5.662 -1.523
H 0.646 0.039 2.705
H 1.834 2.048 2.315
H -1.542 2.466 -0.941
H -1.640 0.827 1.008
C 1.046 4.051 0.584
H -1.650 -6.169 0.564
C -1.019 -1.608 0.958
H 0.869 -2.194 -0.933
H 2.081 -6.562 -1.771
O 0.098 -6.686 -1.169
H -0.534 1.333 -1.825
C 0.235 2.912 1.172
H 1.386 -4.398 -1.887
C -0.106 -5.426 -0.714
C -1.391 -4.044 0.777
H 1.154 1.400 -0.009
C 0.291 3.331 -1.720
C -0.003 0.877 2.451
H 0.874 -6.299 -3.055
H 2.071 3.700 0.426
C 0.132 1.751 0.188
H 0.614 2.802 3.335
H 1.099 4.894 1.278
C 0.609 -4.311 -1.144
H 1.284 2.961 -1.993
C -1.110 -5.288 0.250
C -0.506 2.168 -1.122
H -0.817 0.883 3.172
H 1.171 5.209 -1.210
C 0.761 2.219 2.427
C 0.316 -3.061 -0.604
H -1.639 4.646 -0.153
C 1.104 -6.863 -2.150
C -0.557 0.692 1.023
H 1.114 -7.924 -2.377
SMILES: COc1ccc(C(=O)O[C@H]2CC[C@H]3C[C@H](C)CC[C@@H]32)cc1

45
C18H24O3
C -3.320 -0.037 -0.101
C -2.139 -1.953 -1.074
C -2.824 -0.615 -1.431
C 1.427 -3.305 -1.517
H -0.828 -2.867 2.029
H -3.628 -0.738 -2.155
H 1.669 -2.959 -2.522
H -3.433 1.044 -0.100
O -1.044 0.214 0.680
C 2.513 2.146 -0.062
H -0.215 3.805 2.100
C -0.731 -2.596 0.977
H -0.841 -2.037 -2.799
H 1.901 5.005 1.680
H -2.766 -2.791 -1.389
H -2.567 -0.392 1.935
H -0.447 -4.213 -1.989
H 1.927 -4.260 -1.354
C 0.558 3.351 1.496
C 1.322 1.488 0.180
C -0.767 -2.111 -1.712
H 3.462 5.995 0.334
C -0.424 -3.824 0.125
C -2.024 -1.957 0.477
H 1.153 0.507 -0.238
O -1.837 1.906 1.935
H 0.401 -4.396 0.554
H -2.090 0.061 -1.872
H -4.280 -0.477 0.178
C -0.961 1.424 1.257
H -2.865 -2.530 0.880
H -1.298 -4.481 0.135
C 4.185 5.268 0.706
H 5.178 5.536 0.364
C -2.275 -0.513 0.894
C -0.080 -3.427 -1.324
H 4.165 5.260 1.797
C 1.751 4.024 1.258
H 3.290 1.699 -0.665
H 1.841 -2.584 -0.808
H -0.145 -1.270 -1.389
H 0.091 -1.883 0.909
C 2.732 3.417 0.476
O 3.929 3.978 0.181
C 0.332 2.088 0.965
SMILES: COc1ccc(C(=O)O[C@H]2CC[C@H]3C[C@@H](C)CC[C@H]32)cc1